**Geometry (calculated, isolated molecules, Å, at the energy minimum)**

50
C14H27N8P
N -0.1768 2.3020 -4.4109
H 0.9094 0.5465 0.6737
H 0.9356 3.8844 -0.8017
N -0.6438 3.4423 -4.9496
N 1.0616 -4.4362 1.5212
C -1.2263 1.8675 -3.7248
H 2.1135 -0.3565 4.1417
H -0.3065 2.6202 0.7624
H 1.6779 -1.0936 1.9104
C -0.7645 -1.8442 0.8965
H -0.3849 5.1128 -6.1309
C 0.3996 -2.5201 0.1120
H -0.9975 2.3839 -0.8305
N 1.8661 -2.3228 3.5418
C 0.1728 0.7193 -0.1122
C 1.5766 -1.2422 4.4915
C 0.1951 4.2577 -5.7963
C -0.5776 -0.6382 3.2842
H 1.9995 -1.5114 5.4591
H 0.1330 -4.5042 1.9187
H 0.9152 -1.7885 -0.5109
H -2.7270 -1.3409 -1.3966
H 1.2474 2.5789 -1.7138
H -0.4174 -1.7489 5.1196
N 1.0893 2.8852 -0.7604
H -1.6603 -2.4690 0.8358
H -0.1678 0.2801 2.8506
C 1.2289 -2.0269 2.2725
N -2.3301 2.6542 -3.7905
C -1.7981 -0.7741 -1.4577
H 1.4741 -3.1857 3.9060
C 1.3858 -3.0592 1.1573
H -0.6907 -2.7080 2.8671
C -0.2824 -1.8182 2.3699
H -1.6493 -0.4778 3.4076
H 0.0526 -3.3197 -0.5399
H 1.0615 4.5984 -5.2367
H 1.7137 -4.7819 2.2137
H 0.6040 0.3559 -1.0486
N -1.0710 0.6673 -3.0021
H 2.4048 -3.0661 0.7718
H -0.0253 -0.0458 5.2968
C -1.9216 3.6311 -4.5729
P -1.3794 -0.2063 0.2783
C -0.0974 2.2150 -0.2286
H 0.5225 3.6774 -6.6542
N -2.0403 0.4103 -2.2569
H -0.9922 -1.3775 -1.8810
H -2.5021 4.4811 -4.8892
C 0.0894 -0.9075 4.6367

Structure: Cn1cnc(/N=N/C[P@](CCN)[C@H]2C[C@H](N)[C@@H]3NCCC[C@H]32)n1

38
C13H19N3O2S
S -0.2175 0.8990 2.4450
H 0.4216 2.9061 -0.5082
C 2.1909 -2.4620 -0.4443
C 1.9172 -3.6544 0.1755
H 3.3675 -6.4533 -1.0147
H -3.1648 3.0269 1.8004
O 0.4945 -1.7821 1.5817
N 3.0178 -2.6139 -1.5079
H 3.8824 -4.4052 -2.2701
H -3.4786 3.9680 -0.4506
C -2.6863 2.5360 0.9487
H 1.6772 -6.4451 -0.4868
H 1.5368 1.0832 0.8160
H -1.2123 0.3427 -0.2545
H -1.2236 4.0686 0.7518
H -2.7417 1.4609 1.1317
H 2.9808 -6.2103 0.6943
H -4.4549 2.5156 -0.3024
H -0.9587 2.2995 -2.5194
C 3.2581 -3.9077 -1.5478
C 0.5961 0.5292 0.8743
C -0.2800 0.9077 -0.3228
H 1.3226 -3.9149 1.0270
C -0.4340 2.6661 2.1255
C -1.3956 2.7537 -1.6287
C -0.5505 2.4101 -0.3962
H 0.5506 3.1370 2.0807
H -0.9492 3.0557 3.0043
H -2.8650 1.3435 -1.5487
O 1.7839 -1.1799 -0.1754
C -1.2272 2.9764 0.8601
C 2.6588 -6.0054 -0.3239
N 2.6247 -4.5798 -0.5608
C 0.9289 -0.9421 0.8427
H -1.3781 3.8373 -1.7761
N -2.7934 2.3532 -1.5419
H 0.2298 0.5993 -1.2388
C -3.4290 2.8804 -0.3396

Structure: Cn1cnc(OC(=O)[C@H]2C[C@H]3CNCC[C@H]3CS2)c1

38
C13H19N3O2S
C -2.2500 0.0509 -0.9550
H -0.3807 0.7925 -1.7193
N 3.7946 1.6714 2.4730
H -4.6843 -0.0346 0.3793
N 5.4966 0.8875 1.2875
C 1.4340 0.2625 0.2142
H -4.6100 -2.0780 -1.8854
C -4.8670 -1.0929 -1.4862
H 5.8110 2.0371 3.0523
H -2.7099 -1.6547 2.0370
H -2.5620 1.0271 -0.5564
C -2.8191 -1.0263 -0.0299
C 3.3364 0.9772 1.4025
H -0.3829 1.2121 0.7514
H -0.3867 -0.9382 -1.4195
H -5.9534 -1.0115 -1.5088
C 5.1046 1.5962 2.3701
C 6.8552 0.6266 0.8687
O 1.9733 0.8901 1.2776
H 7.0531 1.0897 -0.0956
H -4.6489 0.8210 -2.1310
O 2.0621 -0.2218 -0.6882
C -2.3014 -0.8759 1.3920
H 7.5311 1.0464 1.6086
C 4.3556 0.4734 0.6354
H -2.6022 0.0904 1.8054
H 4.3738 -0.1083 -0.2633
C -4.3451 -0.9805 -0.0569
H -2.5079 -1.0418 -2.7847
H 7.0308 -0.4442 0.7967
H -2.4907 -2.0018 -0.4086
H -4.7553 -1.7846 0.5593
C -0.7279 0.0210 -1.0258
C -0.0728 0.2558 0.3251
C -2.8518 -0.0959 -2.3535
N -4.3078 -0.0962 -2.3919
H -2.4862 0.7014 -3.0025
S -0.5086 -1.0427 1.5267

Structure: Cn1cnc(OC(=O)[C@H]2C[C@H]3CNCC[C@@H]3CS2)c1

38
C13H19N3O2S
C 1.3392 -0.7530 1.5733
H 3.4478 -1.0914 1.2953
C -2.1354 2.2176 -5.2219
C 2.7122 -1.1997 2.1044
H 2.6731 -2.2582 2.3717
H 0.6040 -2.7639 1.6042
H -3.6693 -0.1120 -5.4873
S -1.8720 -1.1493 1.6233
H -1.0983 2.3975 -5.4953
H 0.9253 1.2092 4.3183
H -2.5238 3.0852 -4.6927
C 0.6777 -1.9455 0.8840
C 2.7339 0.9596 3.1613
C -0.8906 0.2373 2.2345
H -1.4711 0.6549 3.0585
C 0.5025 -0.1573 2.7044
H -1.1487 -2.6738 0.0049
H 0.8821 1.9739 2.7348
C -3.0306 -0.0408 -4.6236
H 1.4825 0.0339 0.8301
N 3.0852 -0.4459 3.3006
H 0.4033 -0.9093 3.4913
C 1.2138 1.0829 3.2741
H -0.8238 0.9949 1.4515
H -2.7169 2.0641 -6.1265
C -2.0126 -0.4271 -2.8171
H 1.3239 -2.2892 0.0702
N -2.2385 1.0321 -4.4015
H 3.2229 1.5268 3.9518
O -1.7138 -1.1922 -1.7198
H 4.0741 -0.5506 3.4774
N -2.9181 -0.9512 -3.6798
C -0.7279 -1.7257 0.3345
O -0.1667 0.2547 -0.9346
H -0.8563 1.4946 -2.8104
C -1.5612 0.8027 -3.2234
C -0.8021 -0.7631 -0.8231
H 3.0744 1.3774 2.2024

Structure: Cn1cnc(OC(=O)[C@H]2C[C@@H]3CNCC[C@H]3CS2)c1

35
C12H19N3O
C 3.3686 0.9564 1.0881
H -0.4752 1.1825 2.3716
N -3.7360 -0.6174 -0.2862
H -0.0486 1.5453 0.7034
H 4.2117 1.0669 0.4033
H 2.4479 -1.9214 -0.5579
H -0.2557 -2.2442 -0.8568
C 1.4044 2.2580 2.1610
O -1.5015 -1.0013 0.2280
C 0.3585 1.2392 1.6708
H 2.4323 2.7312 0.3268
H -3.2266 -0.1902 -4.4044
C 2.6851 2.3189 1.3083
H 1.5305 -0.3198 2.5143
C 2.2846 0.0475 0.5627
C 2.2324 -1.4891 0.4189
H 0.3853 -2.1893 1.5348
H 1.9099 0.4782 -0.3720
C 0.7367 -1.4063 0.8641
N -3.5437 -0.8503 -2.4581
H 1.6796 1.9923 3.1861
C -0.2062 -1.3038 -0.3042
C -3.8138 -0.9327 -3.8705
N -2.2842 -1.0470 -1.9803
H 3.7578 0.5680 2.0337
H 2.8298 -1.9930 1.1780
H -3.5633 -1.9240 -4.2390
H 0.0822 -0.5197 -1.0071
C 1.1130 -0.0611 1.5341
H 3.3829 3.0201 1.7687
C -4.3755 -0.6005 -1.4419
H -4.8719 -0.7419 -4.0266
H -5.4264 -0.4128 -1.5821
H 0.9655 3.2560 2.2069
C -2.4700 -0.8947 -0.6767

Structure: Cn1cnc(OC[C@H]2C[C@@H]3CCCC[C@H]32)n1